Enthalpies of isomers (computed, gas phase, 298.15 K)

**C16H14N4O3S (±1 kcal/mol)**

| isomer | ΔH relative to the lowest isomer listed (kcal/mol) |
| --- | --- |
| O=S(=O)(N[C@H]1COc2ccccc2C1)c1cccc2cnnnc12 | 71.5 |
| CS(=O)(=O)c1cccc(Oc2cccc(Cc3nccnn3)c2)n1 | 63.4 |
| O=C(O)c1cc(CCO)c(S)c(/N=C\c2cccc3n[nH]nc23)c1 | 35.7 |
| CCOc1ncc(/C=C/C(=O)Nc2ccc3nsnc3c2)cc1O | 28.2 |
| NC(=O)c1c(C=O)ccc2c1[C@H](C(=O)Nc1ccncn1)CSC2 | 0.0 |

**C12H15ClN2O4S (±0.9 kcal/mol)**

| isomer | ΔH relative to the lowest isomer listed (kcal/mol) |
| --- | --- |
| C[C@H]1C[C@@H]2[C@H](C(=O)CCS(=O)(=O)c3cnco3)[C@]2(Cl)N1 | 5.1 |
| CC/C(=C\C=N\O)[C@](Cl)(Cc1nccs1)OC(=O)OC | 0.0 |

**C11H11NO2 (±0.2 kcal/mol)**

| isomer | ΔH relative to the lowest isomer listed (kcal/mol) |
| --- | --- |
| O=CCC(=O)/N=C\Cc1ccccc1 | 0.1 |
| O=CCC(=O)/N=C/Cc1ccccc1 | 0.0 |

**C7H14S (±0.18 kcal/mol)**

| isomer | ΔH relative to the lowest isomer listed (kcal/mol) |
| --- | --- |
| CS[C@H]1CCC[C@H]1C | 0.9 |
| CS[C@H]1CCC[C@@H]1C | 0.0 |